# Acidities of CCCN=CCC(=O)O (calculated, isolated molecules, 298.15 K, machine-learned potential, ±0.5 kcal/mol)

ion formed: atom; deprotonation enthalpy (kcal/mol)
CCCN=CCC(=O)[O-]: O; 341.7
CCCN=C[CH-]C(=O)O: C; 342.4